Geometry (calculated, isolated molecules, Å, at the energy minimum)

21
C7H10N2O2
H 0.3656 -0.8503 1.6472
C -0.3671 -1.2883 0.9719
H 2.0877 -0.8903 -0.1896
O 0.6736 1.1549 0.5340
C -0.4428 0.9311 0.1465
H -1.4787 1.4576 -1.6107
H 0.2366 3.4655 -1.2026
O -1.0986 -0.2266 0.3205
C 0.2958 -2.1758 -0.0295
H 1.6247 -3.9539 0.0337
H 1.8603 -2.7960 1.4173
H -0.3769 -2.6753 -0.7129
C 1.6533 -1.8068 -0.5576
N -1.2438 4.2469 -0.0854
N -1.7343 5.1112 0.4741
H 1.8701 -2.0431 -1.5877
C -0.7161 3.2645 -0.7457
H -1.1186 -1.8263 1.5446
C 1.5093 -2.9488 0.4073
H -2.2886 1.9469 -0.1480
C -1.3115 1.9028 -0.6276

Structure: [N-]=[N+]=CCC(=O)OCC1CC1